# Tautomers (calculated, gas phase, 298.15 K, machine-learned potential, ±0.6 kcal/mol)

| tautomer A | tautomer B | ΔH (A to B) (kcal/mol) | ΔG (A to B) (kcal/mol) | B at equilibrium (%) |
| --- | --- | --- | --- | --- |
| O=C1C=CC(B(O)O)=CC1C=NO | ON=Cc1cc(B(O)O)ccc1O | -28.5 | -27.6 | >99 |
| ON=C=C1C=C(B(O)O)CC=C1O | ON=Cc1cc(B(O)O)ccc1O | -50.6 | -48.8 | >99 |
| O=NC=C1C=C(B(O)O)CCC1=O | ON=Cc1cc(B(O)O)ccc1O | -42.1 | -41.1 | >99 |
| O=NC=C1C=C(B(O)O)CC=C1O | ON=Cc1cc(B(O)O)ccc1O | -40.2 | -40.1 | >99 |